# Computed geometry (gas phase, Å, at the energy minimum)

## CSc1cscc1C#N, C6H5NS2

14
CSc1cscc1C#N
H -0.8514 -2.0568 0.5312
C 0.9267 1.1145 -1.7801
H -1.3267 -2.1150 2.2341
N -1.6774 -1.2482 -2.0991
C -0.9362 -0.4875 -1.6363
H 1.2622 2.0667 1.5812
C -0.0133 0.4307 -1.0544
C 1.0075 1.6600 0.6175
S 1.8510 2.1450 -0.7899
C 0.0316 0.7415 0.3466
C -0.6642 -1.6377 1.5158
H 1.0968 1.0592 -2.8417
H 0.3682 -1.7952 1.8149
S -1.0749 0.1227 1.5601

Rotational constants (GHz): 1.734, 1.010, 0.686

## CC(C)(CN)S(C)(=O)=O, C5H13NO2S

22
CC(C)(CN)S(C)(=O)=O
C -0.1326 -0.3059 1.7781
N 2.1110 1.0000 -0.9846
H -0.3679 0.6342 2.2716
H 2.9126 1.6108 -0.9154
H -1.9906 -1.3797 -1.3147
C 0.6794 -1.3784 -0.3532
O -0.6827 0.9982 -1.8858
H 1.6227 -1.7142 0.0763
C 1.4125 0.9633 0.2923
H -2.6391 -0.9229 0.3002
H -3.1907 -0.0696 -1.1616
H -0.9970 -0.9640 1.8578
H -0.0666 -2.1540 -0.1814
H 1.5013 1.3730 -1.7010
H 0.6969 -0.7844 2.2987
C -2.3513 -0.5721 -0.6860
H 2.1258 0.6484 1.0566
H 1.0007 1.9271 0.6135
H 0.8332 -1.2424 -1.4197
O -1.6437 1.7275 0.2798
S -1.1107 0.6818 -0.5484
C 0.2768 -0.0766 0.3269

Rotational constants (GHz): 1.856, 1.293, 1.139

## CC[C@H]1C[C@H]([P@@](C)C[Si](C)(C)C)[C@@H]1CCO, C13H29OPSi

45
CC[C@H]1C[C@H]([P@@](C)C[Si](C)(C)C)[C@@H]1CCO
H -4.7915 2.0182 -2.0861
H 2.7959 -3.1826 1.8561
C -3.7721 1.6762 -2.2720
H -2.1802 3.3261 1.0100
C -0.2728 -2.5621 -1.4571
H -3.3179 2.3592 -2.9919
C 4.0553 -1.7830 2.9038
H -4.5844 0.7231 0.7634
H 0.2702 -3.0781 0.5435
H -3.5944 -0.5825 0.1014
H 4.8126 -2.5118 3.1890
C 3.2886 -2.2254 1.6646
H -3.7386 3.6798 0.2693
H 2.7958 0.9957 1.3556
C -3.5637 0.4261 0.5179
C -1.0610 0.9721 -1.0903
C 0.8255 2.7560 -0.0389
H -3.8300 0.6906 -2.7365
H -0.5996 -1.5655 0.4059
H 3.3793 -1.6514 3.7489
H 0.0742 3.5153 0.1708
H 3.7027 0.0404 0.1646
H 1.5393 -1.0262 2.0401
P 0.1367 1.0855 0.3037
H 4.5566 -0.8305 2.7287
H -2.9910 0.3862 1.4457
H 2.1816 -1.9153 -0.7890
O -1.6416 -2.9450 -1.3948
H 3.9846 -2.3915 0.8371
H -1.2111 -0.0871 -1.3175
H -0.1421 -1.7179 -2.1424
C 2.2585 -1.2047 1.2355
H 0.3446 -3.3860 -1.8274
C -2.7260 3.3269 0.0652
H 1.1413 2.8485 -1.0804
C 1.5644 0.1085 -0.3408
C 0.1761 -2.1748 -0.0640
Si -2.7813 1.6157 -0.6876
H -1.8977 -3.3018 -2.2464
H -2.2514 4.0488 -0.6013
C 1.4959 -1.4291 -0.0845
C 2.7423 0.1486 0.6721
H 1.6815 2.9422 0.6079
H 1.7898 0.4213 -1.3637
H -0.6450 1.4418 -1.9883

Rotational constants (GHz): 0.593, 0.237, 0.191

## CC[C@H]1C[C@@H]([P@](C)C[Si](C)(C)C)[C@@H]1CCO, C13H29OPSi

45
CC[C@H]1C[C@@H]([P@](C)C[Si](C)(C)C)[C@@H]1CCO
H -2.5007 -4.1105 0.0790
H -0.3213 -0.3140 2.5710
H -0.5468 -2.3556 -0.5779
H -1.4973 -3.3655 2.8789
H -0.6543 2.9424 1.0318
H 1.6000 2.7151 -2.5765
C -0.2498 -0.3824 0.3106
H 3.4962 4.0505 1.0160
C -2.5760 -4.1120 1.1665
H -2.3584 -1.3768 1.6556
P 1.2494 -0.0673 -0.7011
H 2.1703 5.2016 0.8576
H -1.5316 0.5166 -2.0473
H 1.7837 4.4176 -2.1457
C -1.4357 -3.3174 1.7885
H 2.1124 3.9560 2.1040
C -1.1564 -1.5567 -0.1446
C 2.3007 -1.5117 -0.2773
H -3.5413 -3.6804 1.4326
C -1.8924 -0.4802 -2.3201
H 0.6713 -1.6182 1.8951
H -2.8267 -2.1563 -1.3592
C -0.2111 -0.9988 1.7320
C 2.0700 3.4014 -1.8707
Si 1.5535 3.0096 -0.1209
H 3.2410 -1.4185 -0.8196
H -0.5629 4.2735 -0.1203
H -2.7518 -0.3465 -2.9770
C -0.2971 3.2271 0.0408
H -2.5681 -5.1489 1.4993
H -0.4785 -3.7685 1.5109
H -0.8372 2.6339 -0.6990
H -0.0450 -0.8530 -2.7516
C -2.3162 -1.2358 -1.0679
C 2.4123 4.1601 1.0752
H 2.5174 -1.5705 0.7894
H -3.0438 -0.6179 -0.5307
O -0.9011 -1.1667 -3.0662
H 1.8205 -2.4357 -0.5998
H 3.1511 3.3157 -1.9916
H 1.9839 1.0328 1.3459
H -0.8336 0.5414 0.3201
C -1.4304 -1.8686 1.3491
H 3.1499 1.1903 0.0389
C 2.0818 1.2486 0.2762

Rotational constants (GHz): 0.639, 0.228, 0.209